## Calculated electron affinities of radicals (isolated molecules, 298.15 K, from a machine-learned potential, ±0.019 eV)

radical                  anion                     electron affinity (eV)
[CH2]C(=O)OC(Br)CC(N)=O  [CH2-]C(=O)OC(Br)CC(N)=O  2.866
CC(=O)OC(Br)CC([NH])=O   CC(=O)OC(Br)CC([NH-])=O   3.350
[CH2]C(=O)OCC(C)Br       [CH2-]C(=O)OCC(C)Br       2.102
CC(Br)B([O])O            CC(Br)B([O-])O            3.399
C[C](Br)C(N)=O           C[C-](Br)C(N)=O           1.688
CC(Br)C([NH])=O          CC(Br)C([NH-])=O          3.204